# Effects of one substituent (calculated, gas phase, 298.15 K, ±0.6 kcal/mol)

## Bond dissociation enthalpy

substituent	molecule	product	bond dissociation enthalpy (kcal/mol)
acetyl	CC(=O)COc1cccc(N(C)C)c1	[CH2]C(C)=O + CN(C)c1cccc([O])c1	59.7
carbamoyl	CN(C)c1cccc(OCC(N)=O)c1	CN(C)c1cccc([O])c1 + [CH2]C(N)=O	63.5
ethyl	CCCOc1cccc(N(C)C)c1	[CH2]CC + CN(C)c1cccc([O])c1	66.8
benzyl	CN(C)c1cccc(OCCc2ccccc2)c1	CN(C)c1cccc([O])c1 + [CH2]Cc1ccccc1	67.1
fluoro	CN(C)c1cccc(OCF)c1	CN(C)c1cccc([O])c1 + [CH2]F	73.1

substituent	molecule	product	bond dissociation enthalpy (kcal/mol)
benzyl	NCC(CO)CCc1ccccc1	N[CH]C(CO)CCc1ccccc1 + [H]	92.5
4-methylphenyl	Cc1ccc(CC(CN)CO)cc1	Cc1ccc(CC([CH]N)CO)cc1 + [H]	93.1
ethyl	CCCC(CN)CO	CCCC([CH]N)CO + [H]	93.3
carbamoyl	NCC(CO)CC(N)=O	N[CH]C(CO)CC(N)=O + [H]	93.4
cyclopropyl	NCC(CO)CC1CC1	N[CH]C(CO)CC1CC1 + [H]	93.4

## Deprotonation enthalpy

substituent	molecule	product	deprotonation enthalpy (kcal/mol)
dihydroxyboryl	O=C(O)N(O)B(O)O	O=C([O-])N(O)B(O)O	319.4
4-methoxyphenyl	COc1ccc(N(O)C(=O)O)cc1	COc1ccc(N(O)C(=O)[O-])cc1	324.2
mercapto	O=C(O)N(O)S	O=C([O-])N(O)S	324.6
vinyl	C=CN(O)C(=O)O	C=CN(O)C(=O)[O-]	326.2
H	O=C(O)NO	O=C([O-])NO	331.7